Calculated geometry (isolated molecules, Å, at the energy minimum)

38
C14H14N4O5S
C -0.788 0.152 1.459
C 2.997 -0.255 -5.620
H 0.996 2.300 -0.711
H 1.735 2.547 -2.316
O 1.973 0.655 -1.486
C 0.565 -3.505 -1.081
H -1.637 -1.676 2.183
H 0.223 -4.262 -0.396
N -0.592 1.466 1.563
H 3.991 -0.691 -5.669
H 2.775 2.398 -0.869
C 2.196 -1.931 -4.219
N -0.166 -1.648 0.253
H -3.084 -1.611 4.154
H 3.049 0.827 -5.607
C 1.522 -2.241 -2.947
C 0.445 -2.148 -0.909
C -2.417 2.128 4.797
H 2.409 -0.603 -6.465
H -2.134 3.181 4.749
N -0.175 -0.395 0.293
H -0.969 3.117 2.727
H -2.004 1.708 5.714
O 2.359 -0.619 -4.390
H -4.243 2.347 4.148
C 1.854 2.077 -1.343
O 2.559 -2.776 -5.001
O 0.055 0.674 -2.667
C -1.137 2.050 2.633
N -2.800 -0.682 4.408
C -2.094 0.014 3.456
C -1.879 1.398 3.606
C 1.000 -1.404 -1.998
C 0.937 0.089 -2.101
O -3.833 1.988 4.938
C -1.522 -0.615 2.354
H -3.503 -0.149 4.896
S 1.340 -3.904 -2.536

Structure: COC(=O)c1scc(/N=N/c2cc(N)c(CO)cn2)c1C(=O)OC